Dissociation curves, computed (gas phase, molecules kept rigid in the shapes that they have in contact, zero with the same shapes far apart, from a machine-learned potential, ±0.4 kJ/mol)

methylamine, CN and indole, c1ccc2[nH]ccc2c1, N···H

distance (Å): interaction energy (kJ/mol)
1.58: -14
1.78: -31
1.98: -34
2.18: -32
2.38: -28
2.68: -22
2.98: -17
3.48: -10
3.98: -7
4.98: -3
5.98: -2
7.98: -1

propyne, C#CC and formaldehyde, C=O, C···C

2.76: -5
2.96: -12
3.16: -14
3.36: -13
3.56: -11
3.86: -8
4.16: -6
4.66: -4
5.16: -2
6.16: -1
7.16: -1
9.16: 0

COC(=O)CS and furan, c1ccoc1, S···O

3.14: -8
3.34: -18
3.54: -20
3.74: -19
3.94: -16
4.24: -12
4.54: -9
5.04: -5
5.54: -3
6.54: -1
7.54: 0
9.54: 0

CC(Br)=C=O and hydrogen sulfide, S, Br···S

3.58: -6
3.78: -11
3.98: -12
4.18: -11
4.38: -10
4.68: -7
4.98: -5
5.48: -3
5.98: -2
6.98: -1
7.98: 0
9.98: 0

ethane, CC and acetaldehyde, CC=O, C···C

3.34: -2
3.54: -5
3.74: -6
3.94: -6
4.14: -5
4.44: -3
4.74: -2
5.24: -1
5.74: -1
6.74: 0
7.74: 0
9.74: 0

N#CCN=C=S and ethane, CC, S···C

3.55: -7
3.75: -10
3.95: -10
4.15: -10
4.35: -9
4.65: -8
4.95: -6
5.45: -5
5.95: -3
6.95: -1
7.95: -1
9.95: 0